# Computed conformers of CC(C)(C)[C@H]1CC[C@H](CCO)C1 (gas phase, atoms numbered as in the SMILES, hydrogens last, from a machine-learned potential, ±0.4 kJ/mol)

conformer,shape,energy above the lowest (kJ/mol)
1,C1-C2-C5-C6 177°; C7-C8-C9-C10 179°; C8-C9-C10-O11 -62°; C9-C10-O11-H32 -179°,0.00
2,C1-C2-C5-C6 179°; C7-C8-C9-C10 61°; C8-C9-C10-O11 62°; C9-C10-O11-H32 180°,0.90
3,C1-C2-C5-C6 177°; C7-C8-C9-C10 179°; C8-C9-C10-O11 -64°; C9-C10-O11-H32 64°,1.03
4,C1-C2-C5-C6 177°; C7-C8-C9-C10 176°; C8-C9-C10-O11 -180°; C9-C10-O11-H32 -178°,1.31
5,C1-C2-C5-C6 -61°; C7-C8-C9-C10 62°; C8-C9-C10-O11 60°; C9-C10-O11-H32 62°,1.44